Computed geometry (gas phase, Å, at the energy minimum):

**C#CCC(=O)C[S@@](C)=O, C6H8O2S**

17
C6H8O2S
O -0.6070 2.1143 0.0743
O 1.6764 -0.8539 0.5437
H -1.4812 -0.7313 -0.1043
H 1.7580 -0.3023 -1.8941
H 0.2620 2.2962 2.7920
H 0.0676 0.5712 3.2047
C 0.7296 -0.2055 -1.5531
C -0.1734 -1.0177 -2.3626
H -1.5819 -2.3024 -3.5881
C 0.6789 -0.5813 -0.0840
H 0.4273 0.8457 -1.6053
C -0.6715 -0.5059 0.5868
C 0.2921 1.2794 2.4089
H 1.2591 1.0642 1.9609
C -0.9263 -1.7052 -3.0047
S -1.0007 1.1951 1.1698
H -0.7090 -1.1606 1.4551

Rotational constants (GHz): 2.393, 0.916, 0.783

**CC(C)[C@@](N)(O)C[N+](=O)[O-], C5H12N2O3**

22
C5H12N2O3
H -0.5990 2.8763 0.4171
H 1.1294 -2.3284 -0.4718
H -0.5950 -2.0713 -0.0628
N 0.0323 -0.3329 -1.8584
C 0.4115 -1.6880 0.0365
C -0.1995 2.1475 -0.2862
N 0.7522 -1.7604 1.4879
C -0.2819 0.7498 0.3190
H 0.2041 0.7858 1.2988
H -1.8402 -0.5812 1.0867
H -2.2738 1.1185 1.0444
H 0.0273 0.5928 -2.2657
H -0.8020 2.2192 -1.1934
H 2.2864 -0.0887 0.3134
O -0.0690 -2.2444 2.2445
O 1.9013 0.1238 -0.5459
C -1.7386 0.3358 0.5082
H 0.6705 -0.8864 -2.4168
O 1.8459 -1.3222 1.8357
H 0.8267 2.4212 -0.5209
H -2.2214 0.1918 -0.4575
C 0.5327 -0.2585 -0.5129

Rotational constants (GHz): 1.883, 1.044, 0.913

**N/C=C/[C@@H](O)Oc1ccccc1, C9H11NO2**

23
C9H11NO2
H 2.6760 -2.3061 3.3891
C 2.0581 -1.7767 2.6787
O 0.7749 2.0892 -0.7592
C -2.2131 0.6945 -1.9505
H -0.6744 1.7049 -2.9808
C 1.8467 -0.1958 0.8559
H 0.0809 2.7133 -0.5285
C 0.6788 -1.9673 2.6645
C 2.6296 -0.8931 1.7742
O -0.3994 0.2182 -0.0097
H 0.9370 0.2766 -1.5563
C 0.4704 -0.4047 0.8451
H -4.1623 0.8689 -2.4862
H -1.1840 -1.4306 1.7219
H 2.3020 0.5196 0.1901
H -2.4742 0.1143 -1.0772
C 0.1411 0.8887 -1.1265
H 0.2177 -2.6523 3.3621
C -0.9603 1.1353 -2.1047
C -0.1132 -1.2876 1.7520
H 3.6976 -0.7263 1.7827
N -3.2358 0.8492 -2.8734
H -3.0939 1.5676 -3.5632

Rotational constants (GHz): 2.247, 0.465, 0.397

**Fc1cccc(/C=C/CCc2ccccc2)c1, C16H15F**

32
C16H15F
C 2.5807 0.1556 0.2870
H -1.2140 -2.4812 0.6535
C 4.9235 0.4895 -0.2504
F 2.8926 2.2771 -2.6251
H 1.9511 -1.1924 1.8628
C -4.3178 0.7406 -0.1427
C 3.9343 -0.0747 0.5471
C -3.9682 0.8081 -1.4876
H -1.2820 -0.1526 2.6179
C -1.7498 -1.7117 1.2113
C 2.2362 0.9624 -0.8039
C -2.5445 -0.8608 0.2586
C -2.2061 -0.7873 -1.0920
C -0.7343 -0.8907 2.0258
H -2.6326 0.0848 -3.0047
H -2.4252 -2.2189 1.9023
H -1.3831 -1.3840 -1.4650
H -0.1389 0.5436 0.4673
C -3.6096 -0.0868 0.7211
H 1.2068 1.1610 -1.0636
H 5.3280 1.7422 -1.9716
H -3.8884 -0.1366 1.7666
H 4.2099 -0.7015 1.3844
C 3.2383 1.5081 -1.5777
H 5.9647 0.3008 -0.0316
C 0.2601 -0.1969 1.1519
C 1.5709 -0.4619 1.1553
C 4.5844 1.2939 -1.3305
H -0.2146 -1.5496 2.7231
H -5.1435 1.3294 0.2316
C -2.9100 0.0410 -1.9607
H -4.5192 1.4497 -2.1603

Rotational constants (GHz): 0.832, 0.219, 0.181

**Fc1cccc(/C=C\CCc2ccccc2)c1, C16H15F**

32
C16H15F
H -1.9127 -3.4969 -1.4531
C -1.8315 -2.6033 -0.8526
C 1.4885 -0.6730 -1.8676
H 2.1592 -1.2132 0.0950
C -1.8911 -0.1818 -0.7278
H 2.8912 0.6254 1.7238
H 0.6808 -0.4400 2.1498
C -1.6136 -0.2324 0.6400
H -1.3032 -1.5281 2.3217
C 1.8059 -0.4104 -0.5409
C 0.8980 1.6356 -2.1774
C 0.8329 0.6180 2.3532
C 1.9652 1.1294 1.4419
F -2.2205 -1.2967 -2.7625
H -1.9983 0.7628 -1.2417
C -1.5855 -2.6500 0.5155
H 0.5470 2.4386 -2.8109
H 1.1487 0.7098 3.3941
C -1.9822 -1.3608 -1.4403
H -0.4562 2.3837 2.5851
C 1.6727 0.8747 -0.0119
C -0.4308 1.3937 2.1416
H 0.7755 0.1477 -3.7213
C 1.0304 0.3511 -2.6910
H 1.5956 -1.6752 -2.2588
H -1.4787 -3.6076 1.0049
H 1.1072 2.8939 -0.4503
H 2.1152 2.1981 1.6070
C -1.4738 1.0369 1.3825
H -2.2725 1.7566 1.2421
C 1.2159 1.8923 -0.8465
C -1.4789 -1.4789 1.2565

Rotational constants (GHz): 0.635, 0.481, 0.351

**CC(=O)c1ccc(Cc2ccccc2)cc1, C15H14O**

30
C15H14O
C 0.5363 4.3710 -1.9952
C 0.7271 -2.8060 0.2875
C -1.3623 -1.4641 0.6920
H 0.4616 5.2602 -2.6123
C -1.1365 -0.1813 -0.0795
H 1.7505 -2.5420 3.9967
C 1.9097 -3.3903 0.7224
H 0.6022 4.6559 -0.9454
H -2.9622 -0.3731 -1.1923
H 0.4418 -2.8757 -0.7547
H -2.0056 -1.2453 1.5477
C 2.2847 -3.2963 2.0599
C -0.0153 0.6159 0.1361
C -2.0906 0.2428 -1.0096
C -0.6785 3.5106 -2.2380
H 3.2051 -3.7497 2.3989
C -0.8114 2.2339 -1.4762
O -1.5310 3.8479 -3.0358
H -0.3515 -1.5080 3.2165
H -1.9178 -2.1564 0.0567
H 1.0247 2.4127 -0.3678
C 0.2826 -2.0359 2.5155
H 0.7405 0.2983 0.8414
C 0.1455 1.8127 -0.5544
C -0.1004 -2.1223 1.1795
H 2.5386 -3.9193 0.0202
C -1.9341 1.4333 -1.6989
H 1.4458 3.8254 -2.2464
C 1.4682 -2.6182 2.9561
H -2.6677 1.7635 -2.4205

Rotational constants (GHz): 1.411, 0.229, 0.214